Distorted molecules, calculated positions (Å) and forces (eV/Å, ±0.009). Atoms in the order of the SMILES, hydrogens last

## O=C1NC(=O)[C@H](B(O)O)[C@H]1S

Energy above the relaxed shape: 7.724 eV

{"atoms": ["O", "C", "N", "C", "O", "C", "B", "O", "O", "C", "S", "H", "H", "H", "H", "H", "H"],
 "positions": [[-1.357, -2.86, 0.126], [-0.718, -1.689, 0.328], [0.52, -1.863, 0.554], [1.155, -0.511, -0.094], [2.452, -0.634, 0.386], [0.153, 0.371, -0.348], [0.281, 1.69, 0.599], [-1.072, 2.363, 0.739], [1.465, 2.131, 1.072], [-0.925, -0.431, -0.502], [-1.991, -0.643, -1.953], [1.114, -2.581, 0.853], [0.701, 0.658, -1.272], [-0.857, 3.035, 1.309], [2.111, 1.577, 1.078], [-1.83, -0.028, 0.015], [-0.728, -1.046, -2.541]],
 "forces": [[-0.102, 4.946, 1.781], [-4.2, -8.895, -4.91], [3.562, 7.042, -1.614], [10.426, -9.116, 10.105], [-5.512, 2.986, -4.112], [4.555, 5.648, -1.771], [-3.309, 0.91, -0.608], [3.988, -4.207, -2.034], [-7.816, 5.559, 0.054], [-10.17, -2.124, 2.486], [3.921, -0.887, -1.421], [0.395, -1.171, 0.374], [-1.067, 1.185, -0.756], [0.186, 3.004, 2.264], [6.601, -5.708, -0.17], [0.848, 0.608, 0.644], [-2.306, 0.219, -0.313]]}

## CC#C[C@](N)(C#N)CN

Energy above the relaxed shape: 0.475 eV

{"atoms": ["C", "C", "C", "C", "N", "C", "N", "C", "N", "H", "H", "H", "H", "H", "H", "H", "H", "H"],
 "positions": [[1.44, -1.179, 3.061], [0.898, -0.811, 1.757], [0.409, -0.528, 0.652], [-0.137, -0.117, -0.649], [-1.142, -1.094, -1.07], [0.969, 0.022, -1.634], [1.732, 0.128, -2.406], [-0.858, 1.24, -0.549], [-1.37, 1.582, -1.841], [1.038, -2.109, 3.353], [1.171, -0.436, 3.778], [2.508, -1.29, 2.918], [-1.543, -0.752, -1.962], [-0.749, -2.018, -1.253], [-0.103, 1.952, -0.156], [-1.672, 1.088, 0.163], [-0.665, 2.0, -2.43], [-2.097, 2.295, -1.755]],
 "forces": [[0.278, 0.431, -1.318], [-1.594, 0.782, -3.028], [1.364, -0.466, 2.773], [-0.214, -0.694, 0.113], [-0.314, 0.037, -1.05], [-6.644, -0.966, 6.69], [6.621, 0.949, -6.663], [1.089, 0.006, 0.683], [-0.957, 0.794, -0.548], [-0.424, -1.078, 0.436], [0.169, 0.449, 0.556], [0.259, 0.119, 0.487], [0.264, -0.247, 0.787], [0.089, 0.412, 0.189], [-0.564, -0.188, 0.036], [0.133, 0.178, -0.093], [0.226, -0.091, -0.017], [0.22, -0.427, -0.035]]}

## N#CCc1cc(-c2cccs2)on1

Energy above the relaxed shape: 1.465 eV

{"atoms": ["N", "C", "C", "C", "C", "C", "C", "C", "C", "C", "S", "O", "N", "H", "H", "H", "H", "H", "H"],
 "positions": [[-3.105, -1.292, 3.383], [-2.857, -1.812, 2.359], [-2.401, -2.352, 1.094], [-1.204, -1.662, 0.515], [-1.018, -0.189, 0.48], [0.173, -0.189, -0.227], [0.995, 0.932, -0.53], [2.172, 0.836, -1.336], [2.738, 2.117, -1.534], [1.964, 3.215, -0.933], [0.769, 2.58, -0.092], [0.56, -1.407, -0.681], [-0.354, -2.291, -0.209], [-2.172, -3.455, 1.169], [-3.331, -2.294, 0.44], [-1.5, 0.507, 0.924], [2.516, -0.07, -1.775], [3.657, 2.387, -2.148], [2.298, 4.275, -0.918]],
 "forces": [[0.197, -0.949, -1.785], [0.285, 1.141, 2.307], [-1.044, -1.869, -1.007], [-1.94, 2.751, 0.16], [4.946, -7.722, -3.462], [-1.322, 1.761, 0.731], [2.76, 0.365, -1.752], [-1.196, 2.052, 0.941], [0.193, 2.306, -0.476], [4.742, -1.206, -2.596], [-3.671, -1.324, 2.158], [-0.313, 1.462, 0.538], [0.073, -2.181, 0.12], [-0.296, 1.151, 0.151], [1.361, 0.038, 0.274], [-3.0, 4.492, 2.815], [0.216, -0.443, -0.102], [-1.37, -0.732, 0.91], [-0.621, -1.094, 0.075]]}

## C#CC[C@H](/C=C/C(=C)C)OC=C

Energy above the relaxed shape: 0.502 eV

{"atoms": ["C", "C", "C", "C", "C", "C", "C", "C", "C", "O", "C", "C", "H", "H", "H", "H", "H", "H", "H", "H", "H", "H", "H", "H", "H", "H"],
 "positions": [[3.772, -1.464, -0.237], [2.789, -1.486, 0.467], [1.606, -1.597, 1.293], [0.31, -1.388, 0.479], [0.278, -0.054, -0.154], [-0.598, 0.928, 0.164], [-0.561, 2.259, -0.43], [-1.502, 3.157, 0.023], [0.43, 2.57, -1.472], [-0.722, -1.628, 1.398], [-1.957, -1.983, 0.902], [-2.327, -2.044, -0.318], [4.622, -1.437, -0.858], [1.62, -0.84, 2.06], [1.547, -2.59, 1.821], [0.256, -2.162, -0.245], [1.052, 0.112, -0.926], [-1.28, 0.762, 0.971], [-1.539, 4.196, -0.43], [-2.193, 2.869, 0.727], [0.349, 1.91, -2.312], [0.309, 3.626, -1.789], [1.462, 2.449, -1.117], [-2.628, -2.186, 1.737], [-3.327, -2.353, -0.632], [-1.664, -1.714, -1.199]],
 "forces": [[-0.585, 0.041, 0.348], [0.671, -0.303, -0.346], [-0.608, -0.741, 0.372], [0.494, -0.231, 0.895], [-0.119, 1.028, -0.62], [1.395, -0.432, -0.359], [-1.925, 0.589, 1.316], [2.724, 0.995, -3.026], [0.72, 1.318, -0.016], [-0.925, 0.109, 0.388], [1.081, 0.32, 3.759], [-0.237, 0.422, -5.523], [0.27, 0.034, -0.169], [0.037, 0.3, 0.352], [0.134, 0.874, -0.672], [0.122, -0.705, -1.038], [-0.536, -0.099, 0.475], [-0.492, -0.111, 0.203], [-0.038, -1.4, 0.777], [-1.451, -0.436, 1.49], [-0.235, -0.288, -0.612], [0.113, -0.706, -0.015], [-0.22, 0.055, 0.123], [0.238, -0.089, -0.225], [0.373, 0.107, 0.494], [-1.0, -0.651, 1.63]]}

## C=C[C@H](S/C=C\c1ccc(OC)cc1)B(O)O

Energy above the relaxed shape: 7.828 eV

{"atoms": ["C", "C", "C", "S", "C", "C", "C", "C", "C", "C", "O", "C", "C", "C", "B", "O", "O", "H", "H", "H", "H", "H", "H", "H", "H", "H", "H", "H", "H", "H", "H", "H"],
 "positions": [[-1.741, 1.312, 4.726], [-1.895, 0.389, 3.708], [-1.03, -0.606, 3.272], [-0.647, -0.606, 1.631], [0.256, 0.618, 1.43], [0.799, 1.251, 0.337], [0.758, 0.715, -1.101], [0.221, -0.562, -1.397], [0.258, -0.756, -2.893], [0.949, -0.171, -3.684], [0.899, -0.61, -5.145], [1.655, 0.184, -6.134], [1.614, 1.033, -3.498], [1.477, 1.436, -2.15], [-1.539, -2.138, 3.939], [-2.315, -2.205, 4.955], [-1.035, -3.236, 3.124], [-0.918, 1.392, 5.249], [-2.442, 2.034, 4.932], [-3.013, 0.342, 3.149], [-0.125, -0.641, 3.873], [0.254, 1.216, 2.203], [1.448, 2.347, 0.368], [-0.306, -1.144, -0.832], [-0.266, -1.634, -3.172], [2.79, 0.254, -5.853], [1.216, 1.185, -6.141], [1.484, -0.355, -6.976], [2.041, 1.595, -4.085], [1.986, 2.417, -1.614], [-2.591, -1.316, 5.175], [-0.518, -3.077, 2.483]],
 "forces": [[-2.616, -2.915, -4.444], [-5.331, 3.86, 1.104], [1.018, -3.83, 3.322], [-4.085, -7.224, -2.368], [4.43, 5.453, -4.83], [1.529, 1.318, -2.2], [0.824, -0.797, 1.371], [3.428, 6.125, -7.028], [-6.555, -7.601, 10.846], [6.156, 5.761, -12.495], [0.579, 0.55, 1.901], [1.062, 0.875, 4.8], [-4.291, -4.053, 9.772], [0.856, 2.046, 2.222], [3.497, -0.368, -6.863], [-1.248, -0.716, 1.897], [-7.412, -0.662, 10.132], [4.342, 0.096, 2.392], [-1.853, 1.186, 0.312], [3.052, 0.472, 1.408], [0.715, 0.554, 0.115], [0.517, 2.982, 4.262], [-2.162, -3.324, 0.551], [-2.818, -3.255, 3.204], [-0.373, -0.62, -0.661], [-2.022, -0.217, -0.623], [0.239, -0.052, -0.397], [-0.203, -1.2, -2.648], [4.325, 5.062, -6.156], [-1.141, -2.271, -2.16], [-0.269, 0.393, 0.458], [5.809, 2.367, -7.194]]}

## COC(=O)[C@H]1C[C@@H]1Cl

Energy above the relaxed shape: 0.517 eV

{"atoms": ["C", "O", "C", "O", "C", "C", "C", "Cl", "H", "H", "H", "H", "H", "H", "H"],
 "positions": [[-0.102, 2.756, -0.455], [0.5, 1.463, -0.583], [-0.236, 0.496, 0.105], [-1.169, 0.651, 0.687], [0.514, -0.824, -0.122], [0.405, -1.813, 1.024], [-0.395, -2.02, -0.204], [0.037, -3.309, -1.304], [0.539, 3.43, -1.01], [-1.105, 2.746, -0.871], [-0.152, 3.046, 0.591], [1.41, -0.841, -0.721], [-0.128, -1.476, 1.9], [1.255, -2.458, 1.18], [-1.456, -1.833, -0.169]],
 "forces": [[0.198, -0.014, -0.113], [-1.089, -0.252, 0.78], [9.773, -2.027, -6.043], [-7.863, 1.502, 4.878], [-0.962, 0.477, 0.529], [0.064, -0.005, -0.071], [0.081, 0.02, -0.042], [-0.01, -0.018, 0.005], [-0.042, 0.082, 0.006], [-0.033, 0.062, -0.031], [0.002, 0.067, 0.014], [-0.08, 0.216, 0.007], [0.005, -0.03, 0.058], [-0.015, -0.026, 0.032], [-0.031, -0.051, -0.008]]}